## Enthalpies of isomers of C14H9ClF3N3O2 (calculated, isolated molecules, 298.15 K, from a machine-learned potential, ±0.3 kcal/mol)

isomer                                          enthalpy above the lowest of these (kcal/mol)
Oc1cc(/C=C(/OC(F)(F)F)n2ccnc2)c2c(Cl)[nH]cc2c1  0.0
Oc1cc(/C=C(\OC(F)(F)F)n2ccnc2)c2c(Cl)[nH]cc2c1  0.3